Heats of reaction (computed, gas phase, 298.15 K, from a machine-learned potential, ±0.02 eV)

{"reaction": "CC(=O)CC=CCO → CC(=O)CC=CC=O + [H][H]", "type": "loss of hydrogen from the alcohol", "heat_of_reaction_ev": 0.618, "gibbs_energy_of_reaction_ev": 0.200, "log10_k": -3.4}
{"reaction": "CC(=O)CC=CCO + Br → CC(=O)CCC(Br)CO", "type": "addition of hydrogen bromide to the C=C bond", "heat_of_reaction_ev": -0.932, "gibbs_energy_of_reaction_ev": -0.447, "log10_k": 7.6}
{"reaction": "CC(=O)CC=CF + [H][H] → CC(=O)CCCF", "type": "hydrogenation of the C=C bond", "heat_of_reaction_ev": -1.305, "gibbs_energy_of_reaction_ev": -0.917, "log10_k": 15.5}
{"reaction": "CC(=O)CC=CF + O → CC(O)(O)CC=CF", "type": "hydration of the carbonyl group", "heat_of_reaction_ev": -0.288, "gibbs_energy_of_reaction_ev": 0.253, "log10_k": -4.3}
{"reaction": "CC(=O)CC=CO + NO → CC(CC=CO)=NO + O", "type": "oxime formation", "heat_of_reaction_ev": -0.474, "gibbs_energy_of_reaction_ev": -0.388, "log10_k": 6.6}
{"reaction": "CC(=O)CC=CO + O → CC(=O)CCC(O)O", "type": "addition of water to the C=C bond", "heat_of_reaction_ev": -0.660, "gibbs_energy_of_reaction_ev": -0.182, "log10_k": 3.1}